# Conformers, computed (isolated molecules, atoms numbered as in the SMILES, hydrogens last, from a machine-learned potential, ±0.004 eV)

## C#CCCC(=O)OC(=O)CC

conformer	shape	relative energy (eV)
1	C2-C3-C4-C5 68°; C3-C4-C5-O6 27°; C4-C5-O7-C8 -178°; C5-O7-C8-O9 104°; O7-C8-C10-C11 179°	0.000
2	C2-C3-C4-C5 180°; C3-C4-C5-O6 -17°; C4-C5-O7-C8 37°; C5-O7-C8-O9 12°; O7-C8-C10-C11 -177°	0.009
3	C2-C3-C4-C5 -69°; C3-C4-C5-O6 -27°; C4-C5-O7-C8 39°; C5-O7-C8-O9 11°; O7-C8-C10-C11 -177°	0.013
4	C2-C3-C4-C5 -180°; C3-C4-C5-O6 -1°; C4-C5-O7-C8 173°; C5-O7-C8-O9 133°; O7-C8-C10-C11 -43°	0.032

## C=C(CCO)CO/C=C\C(C)(C)C

conformer	shape	relative energy (eV)
1	C1-C2-C3-C4 110°; C2-C3-C4-O5 -59°; C3-C4-O5-H20 76°; C1-C2-C6-O7 -113°; C2-C6-O7-C8 67°	0.000
2	C1-C2-C3-C4 -129°; C2-C3-C4-O5 58°; C3-C4-O5-H20 -72°; C1-C2-C6-O7 101°; C2-C6-O7-C8 167°	0.028
3	C1-C2-C3-C4 110°; C2-C3-C4-O5 -62°; C3-C4-O5-H20 45°; C1-C2-C6-O7 135°; C2-C6-O7-C8 -68°	0.039
4	C1-C2-C3-C4 16°; C2-C3-C4-O5 65°; C3-C4-O5-H20 -54°; C1-C2-C6-O7 126°; C2-C6-O7-C8 171°	0.071
5	C1-C2-C3-C4 118°; C2-C3-C4-O5 63°; C3-C4-O5-H20 45°; C1-C2-C6-O7 134°; C2-C6-O7-C8 163°	0.084